# Proton affinities of CC(=O)c1nccs1, computed (isolated molecules, 298.15 K, from a machine-learned potential, ±0.5 kcal/mol)

ion formed: atom; proton affinity (kcal/mol)
- CC(=O)c1[nH+]ccs1: N; 213.7